Enthalpies of isomers, computed (gas phase, 298.15 K):

C12H15F3NP (±0.7 kcal/mol):

{"isomer": "CP(C)c1cnc2c(c1)[C@@H](C(F)(F)F)CCC2", "relative_enthalpy_kcal_per_mol": 0.0}
{"isomer": "C/N=C(\\Cc1ccc(C(F)(F)F)cc1)P(C)C", "relative_enthalpy_kcal_per_mol": 21.3}

C7H15NO3S (±0.2 kcal/mol):

{"isomer": "CS(=O)(=O)O[C@@H]1CCC[C@@H](N)C1", "relative_enthalpy_kcal_per_mol": 0.0}
{"isomer": "CS(=O)(=O)O[C@@H]1CCC[C@H](N)C1", "relative_enthalpy_kcal_per_mol": 0.3}

C15H30OSSi (±0.3 kcal/mol):

{"isomer": "C[Si](C)(C)[C@@]1(S)CCCC[C@@H]2C[C@@H](CO)CC[C@@H]21", "relative_enthalpy_kcal_per_mol": 0.0}
{"isomer": "C[Si](C)(C)[C@@]1(S)CCCC[C@@H]2C[C@H](CO)CC[C@@H]21", "relative_enthalpy_kcal_per_mol": 3.3}
{"isomer": "C[Si](C)(C)[C@@]1(S)CCCC[C@@H]2C[C@@H](CO)CC[C@H]21", "relative_enthalpy_kcal_per_mol": 3.7}
{"isomer": "C[Si](C)(C)[C@@]1(S)CCCC[C@H]2C[C@@H](CO)CC[C@@H]21", "relative_enthalpy_kcal_per_mol": 3.9}

C9H13Cl (±0.2 kcal/mol):

{"isomer": "CC/C=C/C=C/C=C/CCl", "relative_enthalpy_kcal_per_mol": 0.0}
{"isomer": "CC/C=C/C=C/C=C\\CCl", "relative_enthalpy_kcal_per_mol": 1.4}
{"isomer": "CC/C=C/C=C\\C=C\\CCl", "relative_enthalpy_kcal_per_mol": 1.5}
{"isomer": "CC/C=C/C=C\\C=C/CCl", "relative_enthalpy_kcal_per_mol": 3.1}

C13H24BrN5S (±0.3 kcal/mol):

{"isomer": "NN[C@@H]1C[C@@H](Br)[C@@H]2NC[C@H](/N=C/[C@@H]3CCSC3)C[C@@]12N", "relative_enthalpy_kcal_per_mol": 0.0}
{"isomer": "NN[C@@H]1C[C@@H](Br)[C@@H]2NC[C@H](/N=C/[C@@H]3CCSC3)C[C@]12N", "relative_enthalpy_kcal_per_mol": 0.5}
{"isomer": "NN[C@@H]1C[C@@H](Br)[C@@H]2NC[C@@H](/N=C\\[C@H]3CCSC3)C[C@]12N", "relative_enthalpy_kcal_per_mol": 4.3}
{"isomer": "NN[C@@H]1C[C@@H](Br)[C@H]2NC[C@@H](/N=C\\[C@H]3CCSC3)C[C@]21N", "relative_enthalpy_kcal_per_mol": 6.2}

C9H11NO (±0.2 kcal/mol):

{"isomer": "C#CC/C=C/C(=C)NC(C)=O", "relative_enthalpy_kcal_per_mol": 0.0}
{"isomer": "C#CC/C=C\\C(=C)NC(C)=O", "relative_enthalpy_kcal_per_mol": 1.1}

C7H11NO5S (±0.2 kcal/mol):

{"isomer": "CS(=O)(=O)[C@@H]1CCC(=O)[C@@H]([N+](=O)[O-])C1", "relative_enthalpy_kcal_per_mol": 0.0}
{"isomer": "CS(=O)(=O)[C@@H]1CCC(=O)[C@H]([N+](=O)[O-])C1", "relative_enthalpy_kcal_per_mol": 1.1}

C6H10N2O2 (±0.5 kcal/mol):

{"isomer": "CC(=O)C[C@@](N)(O)CC#N", "relative_enthalpy_kcal_per_mol": 0.0}
{"isomer": "NCC(=O)/C=C\\CC(N)=O", "relative_enthalpy_kcal_per_mol": 3.4}
{"isomer": "C#CCOC(=O)NCCN", "relative_enthalpy_kcal_per_mol": 37.2}
{"isomer": "N#C[C@@]1(NO)CCC[C@H]1O", "relative_enthalpy_kcal_per_mol": 45.8}
{"isomer": "C#CCNC(=O)[C@@H](N)OC", "relative_enthalpy_kcal_per_mol": 46.7}
{"isomer": "COc1nnoc1C(C)C", "relative_enthalpy_kcal_per_mol": 53.0}